Calculated electron affinities of radicals (isolated molecules, 298.15 K, from a machine-learned potential, ±1.9 kJ/mol):

radical	anion	electron affinity (kJ/mol)
CCc1c[nH]c([NH])n1	CCc1c[nH]c([NH-])n1	141.3
CCC1=C[N]C(N)=N1	CCc1c[n-]c(N)n1	177.8
CCc1c[nH]c([O])n1	CCc1c[nH]c([O-])n1	191.2
CCC1=C[N]C(O)=N1	CCc1c[n-]c(O)n1	213.3
CCC1=C[N]C=N1	CCc1c[n-]cn1	241.1